# Calculated bond strengths (gas phase, 298.15 K, some bonds left out, ±0.02 eV)

## OCNC1NCCO1

{"bond": "O-H", "radicals_formed": "[O]CNC1NCCO1 + [H]", "bond_dissociation_enthalpy_ev": 4.695}
{"bond": "N-H", "radicals_formed": "OC[N]C1NCCO1 + [H]", "bond_dissociation_enthalpy_ev": 4.403}
{"bond": "C-H", "radicals_formed": "OCNC1N[CH]CO1 + [H]", "bond_dissociation_enthalpy_ev": 4.162}
{"bond": "C-H", "radicals_formed": "OCNC1NC[CH]O1 + [H]", "bond_dissociation_enthalpy_ev": 4.136}
{"bond": "N-H", "radicals_formed": "OCNC1[N]CCO1 + [H]", "bond_dissociation_enthalpy_ev": 4.118}
{"bond": "C-H", "radicals_formed": "O[CH]NC1NCCO1 + [H]", "bond_dissociation_enthalpy_ev": 4.112}
{"bond": "C-H", "radicals_formed": "OCN[C]1NCCO1 + [H]", "bond_dissociation_enthalpy_ev": 4.107}
{"bond": "C-O", "radicals_formed": "[OH] + [CH2]NC1NCCO1", "bond_dissociation_enthalpy_ev": 4.040}
{"bond": "C-N", "radicals_formed": "[CH2]O + [NH]C1NCCO1", "bond_dissociation_enthalpy_ev": 3.865}
{"bond": "C-N", "radicals_formed": "[NH]CO + [CH]1NCCO1", "bond_dissociation_enthalpy_ev": 3.777}

## OCNCc1cnno1

{"bond": "C-H", "radicals_formed": "OCNCc1[c]nno1 + [H]", "bond_dissociation_enthalpy_ev": 5.290}
{"bond": "O-H", "radicals_formed": "[O]CNCc1cnno1 + [H]", "bond_dissociation_enthalpy_ev": 4.573}
{"bond": "N-H", "radicals_formed": "OC[N]Cc1cnno1 + [H]", "bond_dissociation_enthalpy_ev": 4.198}
{"bond": "C-H", "radicals_formed": "O[CH]NCc1cnno1 + [H]", "bond_dissociation_enthalpy_ev": 4.118}
{"bond": "C-O", "radicals_formed": "[OH] + [CH2]NCc1cnno1", "bond_dissociation_enthalpy_ev": 3.997}
{"bond": "C-N", "radicals_formed": "[CH2]O + [NH]Cc1cnno1", "bond_dissociation_enthalpy_ev": 3.683}
{"bond": "C-H", "radicals_formed": "OCN[CH]c1cnno1 + [H]", "bond_dissociation_enthalpy_ev": 3.414}
{"bond": "C-N", "radicals_formed": "[NH]CO + [CH2]c1cnno1", "bond_dissociation_enthalpy_ev": 3.087}